# Conformers of OCC[C@H]1CSCCC[C@H]2NCC[C@H]12, computed (gas phase, atoms numbered as in the SMILES, hydrogens last, from a machine-learned potential, ±0.1 kcal/mol)

{"conformer": "1", "shape": "H15-O1-C2-C3 84°; O1-C2-C3-C4 -61°; C2-C3-C4-C5 -54°", "delta_e_kcal_per_mol": 0.00}
{"conformer": "2", "shape": "H15-O1-C2-C3 174°; O1-C2-C3-C4 65°; C2-C3-C4-C5 -75°", "delta_e_kcal_per_mol": 0.95}
{"conformer": "3", "shape": "H15-O1-C2-C3 180°; O1-C2-C3-C4 180°; C2-C3-C4-C5 -67°", "delta_e_kcal_per_mol": 1.15}
{"conformer": "4", "shape": "H15-O1-C2-C3 -59°; O1-C2-C3-C4 172°; C2-C3-C4-C5 60°", "delta_e_kcal_per_mol": 1.57}
{"conformer": "5", "shape": "H15-O1-C2-C3 -177°; O1-C2-C3-C4 -86°; C2-C3-C4-C5 57°", "delta_e_kcal_per_mol": 1.76}